Acidities, calculated (gas phase, 298.15 K, ±2 kJ/mol)

**CC(C)C1NC1C#N**

ion formed: atom; deprotonation enthalpy (kJ/mol)
CC(C)C1[N-]C1C#N: N; 1533
CC(C)C1N[C-]1C#N: C; 1562

**CC(CC#N)C(=O)OO**

CC(CC#N)C(=O)O[O-]: O; 1432
C[C-](CC#N)C(=O)OO: C; 1453
CC([CH-]C#N)C(=O)OO: C; 1506

**O=CC(Br)Cc1ccc(Cl)cc1**

O=C[C-](Br)Cc1ccc(Cl)cc1: C; 1445

**C=CC(OCC=CCC(C)=O)S(C)(=O)=O**

C=CC(OCC=C[CH-]C(C)=O)S(C)(=O)=O: C; 1440
C=CC(OCC=CCC([CH2-])=O)S(C)(=O)=O: C; 1463
C=C[C-](OCC=CCC(C)=O)S(C)(=O)=O: C; 1467
C=CC(OCC=CCC(C)=O)S([CH2-])(=O)=O: C; 1501

**O=CCc1ccncc1**

O=C[CH-]c1ccncc1: C; 1415

**CCCC(O)CC(F)(F)F**

CCCC([O-])CC(F)(F)F: O; 1528